Tautomers, computed (gas phase, 298.15 K, ±0.3 to 1 kcal/mol):

tautomer A: tautomer B; ΔH (A to B) (kcal/mol); ΔG (A to B) (kcal/mol); B at equilibrium (%)
- CSCOC(O)=CC(F)(F)F: CSCOC(=O)CC(F)(F)F; -21.6; -21.7; >99
- C[Si](C)(C)c1cc(C(F)F)[nH]n1: C[Si](C)(C)c1cc(C(F)F)n[nH]1; -3.4; -3.4; >99
- CC(O)=CC(O)=CO: CC(=O)C=C(O)CO; -13.6; -13.7; >99
- CC(O)=CC(O)C=O: CC(=O)C=C(O)CO; -11.0; -11.6; >99
- CC(=O)CC(O)C=O: CC(=O)C=C(O)CO; -2.8; -2.7; 99
- C=C(O)CC(O)=CO: CC(=O)C=C(O)CO; -19.8; -20.3; >99
- CN(C)CN=C(O)NCCc1ccccc1: CN(C)CNC(=O)NCCc1ccccc1; -14.6; -14.2; >99
- CN(C)CNC(O)=NCCc1ccccc1: CN(C)CNC(=O)NCCc1ccccc1; -18.5; -18.1; >99
- N=C(O)CNCc1ccccc1: NC(=O)CNCc1ccccc1; -12.3; -12.4; >99
- NC(O)=CNCc1ccccc1: NC(=O)CNCc1ccccc1; -21.1; -21.1; >99
- N=C(O)n1nc(C=O)c(OCc2nn[nH]n2)c1C(N=O)OB(O)O: NC(=O)n1nc(C=O)c(OCc2nn[nH]n2)c1C(=NO)OB(O)O; -39.7; -39.8; >99
- NC(=O)n1nc(C=O)c(OCc2nn[nH]n2)c1C(N=O)OB(O)O: NC(=O)n1nc(C=O)c(OCc2nn[nH]n2)c1C(=NO)OB(O)O; -15.1; -15.3; >99
- NC(=O)N1NC(C=O)=C(OCc2nn[nH]n2)C1=C(N=O)OB(O)O: NC(=O)n1nc(C=O)c(OCc2nn[nH]n2)c1C(=NO)OB(O)O; -31.2; -32.3; >99
- NC(=O)n1nc(C=O)c(OCc2nnn[nH]2)c1C(N=O)OB(O)O: NC(=O)n1nc(C=O)c(OCc2nn[nH]n2)c1C(=NO)OB(O)O; -18.0; -18.2; >99
- C=C(C)C(N)C=O: C=C(C)C(=N)CO; -0.9; -0.1; 53
- C=C(C)C(N)=CO: C=C(C)C(=N)CO; 0.5; 0.3; 37